Isomers of C10H12N4O3 (calculated, isolated molecules, 298.15 K, machine-learned potential, ±0.012 eV)

isomer,enthalpy above the lowest of these (eV)
O=C(OC/C=N/c1cnccn1)N1CCOC1,0.000
O=C(OC/C=N\c1cnccn1)N1CCOC1,0.092